## Enthalpies of isomers, calculated (gas phase, 298.15 K)

### C14H19F3N2OS (±4 kJ/mol)

isomer: ΔH relative to the lowest isomer listed (kJ/mol)
CC(C)(C)C1(CCOc2cnc(S)nc2C(F)(F)F)CC1: 142.2
FC(F)(F)[C@H]1CCCC[C@H]1OC[C@H]1CCCc2nnsc21: 44.2
CC(C)(C)[C@H]1c2cc(CN)cnc2C[C@@]1(S)OC(F)(F)F: 0.0

### C16H21NO (±1.2 kJ/mol)

CC(=O)N[C@H]1CCC[C@H](/C=C\c2ccccc2)C1: 8.5
CC(=O)N[C@H]1CCC[C@@H](/C=C\c2ccccc2)C1: 4.8
CC(=O)N[C@H]1CCC[C@H](/C=C/c2ccccc2)C1: 4.0
CC(=O)N[C@H]1CCC[C@@H](/C=C/c2ccccc2)C1: 0.0